## Interaction energies, calculated (gas phase, molecules kept rigid in the shapes that they have in contact, zero with the same shapes far apart, from a machine-learned potential, ±0.1 kcal/mol)

### C#CC(F)(F)F and c1ccncc1, H···N

{"distance_angstrom": 1.73, "interaction_energy_kcal_per_mol": -2.7}
{"distance_angstrom": 1.93, "interaction_energy_kcal_per_mol": -5.2}
{"distance_angstrom": 2.13, "interaction_energy_kcal_per_mol": -5.8}
{"distance_angstrom": 2.33, "interaction_energy_kcal_per_mol": -5.5}
{"distance_angstrom": 2.53, "interaction_energy_kcal_per_mol": -4.8}
{"distance_angstrom": 2.83, "interaction_energy_kcal_per_mol": -3.8}
{"distance_angstrom": 3.13, "interaction_energy_kcal_per_mol": -2.9}
{"distance_angstrom": 3.63, "interaction_energy_kcal_per_mol": -1.9}
{"distance_angstrom": 4.13, "interaction_energy_kcal_per_mol": -1.3}
{"distance_angstrom": 5.13, "interaction_energy_kcal_per_mol": -0.7}
{"distance_angstrom": 6.13, "interaction_energy_kcal_per_mol": -0.4}
{"distance_angstrom": 8.13, "interaction_energy_kcal_per_mol": -0.2}

### C#CCN and CN, H···N

{"distance_angstrom": 1.81, "interaction_energy_kcal_per_mol": -2.7}
{"distance_angstrom": 2.01, "interaction_energy_kcal_per_mol": -5.1}
{"distance_angstrom": 2.21, "interaction_energy_kcal_per_mol": -5.6}
{"distance_angstrom": 2.41, "interaction_energy_kcal_per_mol": -5.3}
{"distance_angstrom": 2.61, "interaction_energy_kcal_per_mol": -4.7}
{"distance_angstrom": 2.91, "interaction_energy_kcal_per_mol": -3.6}
{"distance_angstrom": 3.21, "interaction_energy_kcal_per_mol": -2.6}
{"distance_angstrom": 3.71, "interaction_energy_kcal_per_mol": -1.5}
{"distance_angstrom": 4.21, "interaction_energy_kcal_per_mol": -0.8}
{"distance_angstrom": 5.21, "interaction_energy_kcal_per_mol": -0.3}
{"distance_angstrom": 6.21, "interaction_energy_kcal_per_mol": -0.1}
{"distance_angstrom": 8.21, "interaction_energy_kcal_per_mol": 0.0}

### NC(N)=[NH2+] and C1CCOC1, H···O

{"distance_angstrom": 1.50, "interaction_energy_kcal_per_mol": -17.8}
{"distance_angstrom": 1.70, "interaction_energy_kcal_per_mol": -22.8}
{"distance_angstrom": 1.90, "interaction_energy_kcal_per_mol": -24.0}
{"distance_angstrom": 2.10, "interaction_energy_kcal_per_mol": -23.3}
{"distance_angstrom": 2.30, "interaction_energy_kcal_per_mol": -21.7}
{"distance_angstrom": 2.60, "interaction_energy_kcal_per_mol": -18.7}
{"distance_angstrom": 2.90, "interaction_energy_kcal_per_mol": -15.7}
{"distance_angstrom": 3.40, "interaction_energy_kcal_per_mol": -11.6}
{"distance_angstrom": 3.90, "interaction_energy_kcal_per_mol": -8.6}
{"distance_angstrom": 4.90, "interaction_energy_kcal_per_mol": -5.2}
{"distance_angstrom": 5.90, "interaction_energy_kcal_per_mol": -3.4}
{"distance_angstrom": 7.90, "interaction_energy_kcal_per_mol": -1.8}